Computed positions (Å), relaxed molecules. Atoms in no particular order

24
C7H12F3NO
H 2.989 -1.187 -2.412
C -2.110 2.574 1.925
H -1.552 -1.085 -1.034
F -1.247 3.117 1.064
H -0.736 -2.652 -0.852
O -1.688 1.397 2.411
C 2.722 -0.194 -2.050
C -1.557 0.382 1.448
C 1.337 -0.197 -1.421
H 0.592 -0.486 -2.165
H 2.016 -0.862 0.509
F -2.261 3.408 2.940
C 1.267 -1.149 -0.233
H -1.890 -2.109 0.371
C -1.108 -1.783 -0.314
H 2.775 0.494 -2.891
H -2.484 0.018 1.039
C -0.332 -0.099 1.211
H 3.479 0.107 -1.324
F -3.280 2.475 1.286
N -0.023 -1.195 0.439
H 1.071 0.808 -1.085
H 1.510 -2.164 -0.556
H 0.511 0.380 1.693

SMILES: CCCN(C)/C=C/OC(F)(F)F


11
C3H2ClF3O2
F -0.058 -2.364 0.422
O 0.785 -0.381 -0.137
Cl -1.768 2.182 -1.760
O -0.655 1.380 0.560
C 0.811 -1.406 0.750
C -0.427 1.592 -0.817
F 2.024 -1.913 0.739
F 0.514 -1.010 1.981
H -1.290 -0.407 -0.394
C -0.445 0.255 -0.267
H 0.506 2.072 -1.073

SMILES: FC(F)(F)O[C@H]1O[C@@H]1Cl


12
C4H5NOS
C 0.770 -0.655 0.328
H 0.694 1.543 0.162
O 0.265 -0.049 1.506
C 1.155 0.709 0.674
H 2.132 0.886 1.102
H 0.277 -1.248 -1.661
H 1.484 -1.454 0.500
N -1.136 0.101 -1.014
H -0.827 -1.847 -0.425
C -1.820 0.924 -0.489
C -0.243 -0.981 -0.741
S -2.751 2.072 0.059

SMILES: S=C=NC[C@H]1CO1